Reaction enthalpies from bond strengths, calculated (isolated molecules, 298.15 K, bond dissociation enthalpies in kJ/mol, from a machine-learned potential, ±1.8 kJ/mol)

CC(=O)C(=O)CBr + [H][H] → CC(=O)C=O + CBr: ΔH -20 kJ/mol
  broken: C-C in CC(=O)C(=O)CBr 337, H-H in [H][H] 435
  formed: C-H in CC(=O)C=O 371, C-H in CBr 421